Relaxed molecules: computed positions (Å); atoms in the order of the SMILES, hydrogens last

**C[C@@H]1O[C@H]1C1CCC1**

20
C[C@@H]1O[C@H]1C1CCC1
C 2.304 -0.163 2.193
C 1.058 -0.316 1.377
O 1.169 -1.136 0.206
C 0.921 0.268 0.045
C -0.402 0.636 -0.548
C -0.688 0.185 -2.001
C -2.147 -0.089 -1.577
C -1.663 -0.140 -0.111
H 2.480 -1.055 2.792
H 3.162 -0.009 1.542
H 2.216 0.688 2.868
H 0.140 -0.491 1.931
H 1.779 0.808 -0.349
H -0.557 1.712 -0.445
H -0.508 0.897 -2.803
H -0.160 -0.744 -2.212
H -2.781 0.778 -1.754
H -2.632 -0.975 -1.980
H -1.397 -1.157 0.177
H -2.296 0.305 0.654

**FC[C@@H]1CCN1**

14
FC[C@@H]1CCN1
F -0.396 2.235 -1.571
C -0.920 1.031 -1.116
C 0.161 0.211 -0.480
C -0.248 -1.137 0.143
C 0.693 -0.754 1.300
N 0.589 0.657 0.863
H -1.349 0.510 -1.974
H -1.696 1.261 -0.387
H 0.992 0.091 -1.182
H -1.292 -1.134 0.451
H -0.027 -2.039 -0.417
H 0.354 -0.937 2.317
H 1.688 -1.184 1.163
H 1.448 1.188 0.887